# Calculated electron affinities of radicals (isolated molecules, 298.15 K, from a machine-learned potential, ±3 kJ/mol)

radical	anion	electron affinity (kJ/mol)
[NH]Cc1cccc(C(=O)NCC(F)(F)F)c1	[NH-]Cc1cccc(C(=O)NCC(F)(F)F)c1	137
NCc1cccc(C(=O)[N]CC(F)(F)F)c1	NCc1cccc(C(=O)[N-]CC(F)(F)F)c1	339
[CH2]C(=O)OBCCC	[CH2-]C(=O)OBCCC	208